# Computed geometry of C#C/C=N/C(=O)CCC#C, C8H7NO (gas phase, Å, at the energy minimum)

17
C#C/C=N/C(=O)CCC#C C8H7NO
H -1.9877 1.1649 1.8968
C -0.5623 -1.7172 2.0094
C -0.0262 1.6368 1.1405
C 0.1642 -1.5792 -3.6880
C 0.8692 -0.5303 -1.3771
C 1.0393 1.0811 0.2299
H -0.2728 -2.6871 2.3293
C -1.2592 0.7302 1.2133
O 2.2152 1.0615 0.4977
H -0.1139 -2.0094 -4.6181
C 0.4715 -1.0687 -2.6393
H -0.3218 2.6111 0.7477
H 0.4205 1.7760 2.1215
N 0.5381 0.6507 -1.0250
C -0.9096 -0.6172 1.6595
H -1.7287 0.6711 0.2314
H 1.4640 -1.1742 -0.7296

Rotational constants (GHz): 1.809, 0.905, 0.733